Geometry (calculated, gas phase, Å, at the energy minimum)

33
C8H15N7O2S
S 1.594 -0.963 -0.381
C -1.084 -0.095 3.176
H -0.644 -1.945 1.159
H 1.050 3.910 -3.956
H -1.847 -0.207 -0.848
C -0.888 -0.938 0.810
H 3.205 0.636 -2.661
N -2.577 -2.021 -0.569
O 1.541 -2.365 -0.135
N -0.093 2.416 -3.170
H -2.178 -2.947 -0.643
O 2.826 -0.242 -0.313
C -1.792 -0.247 1.831
C 1.074 -0.014 2.105
C 1.048 0.576 -2.434
H 0.042 1.572 2.849
C 2.271 1.159 -2.810
C 1.078 2.929 -3.506
N 0.192 0.598 3.080
N -1.494 -1.099 -0.516
H 0.014 -1.068 -1.880
H -0.890 -1.086 3.596
C 0.427 -0.161 0.713
N 0.981 -0.723 -1.902
H -2.715 -0.816 1.964
H -3.128 -1.992 0.284
H 0.256 0.832 0.283
H 1.988 0.569 2.024
H -2.068 0.740 1.448
N -0.104 1.204 -2.603
H 1.347 -1.008 2.467
N 2.286 2.359 -3.349
H -1.717 0.436 3.884
SMILES: NN[C@@H]1CCNC[C@H]1S(=O)(=O)Nc1cncnn1

38
C10H16N6O5S
C -0.764 0.264 -0.223
C 1.038 -1.192 -1.098
H 0.969 -0.864 -3.196
H -0.487 1.273 -2.479
C 0.352 1.609 -1.865
C 1.622 -0.564 -2.361
N 3.553 -0.813 -3.804
O -3.275 0.537 2.955
H 3.999 0.092 -3.753
H 0.115 1.808 1.557
C -2.566 -0.188 3.950
N -0.377 -0.884 -0.989
H 2.941 -2.098 -2.457
H -3.153 -0.309 4.860
H 1.151 -2.273 -1.130
H 2.432 1.251 -1.570
O -2.533 -1.265 -1.534
C 1.658 0.958 -2.283
H -2.360 -1.162 3.517
O -0.974 -1.122 1.721
C -1.282 0.495 4.317
H 2.838 -0.767 -4.526
N 0.683 1.682 4.040
H 1.547 -0.813 -0.211
H -3.048 -1.894 -2.051
O 0.078 1.363 -0.483
N -0.337 1.047 2.038
N -0.987 0.719 5.585
H 0.430 2.690 -1.959
H -1.804 0.494 -0.456
C -0.691 -0.030 1.283
C -0.300 1.051 3.430
O -0.929 -2.616 -2.353
H -3.600 1.346 3.354
N 2.970 -1.090 -2.534
H 1.940 1.364 -3.257
C -1.250 -1.667 -1.674
S 0.400 1.567 5.638
SMILES: NN[C@@H]1CCO[C@H](C(=O)Nc2nsnc2CO)N(C(=O)O)C1

25
C5H12N4O4
C 2.027 -1.974 -0.019
N -2.743 0.893 0.464
H -3.320 0.080 0.298
H 2.224 -2.629 0.823
H -0.805 1.919 2.078
N -0.814 0.059 -0.717
H -1.319 -0.749 -1.062
O 1.361 0.776 -0.226
O 1.284 -2.901 -2.065
H -2.951 2.750 -0.197
C -0.489 1.635 1.075
N 2.181 -2.871 -1.245
O 3.233 -3.484 -1.301
C -1.357 0.494 0.580
O 0.771 -1.445 0.075
H -2.332 1.724 -1.318
H 0.915 -0.451 -1.732
H 1.132 0.409 1.798
C 0.964 1.213 1.077
H 2.815 -1.228 -0.125
N -3.026 1.819 -0.582
C 0.576 -0.249 -0.718
H -1.342 -0.320 1.313
H 1.627 2.040 1.316
H -0.612 2.492 0.412
SMILES: NN[C@@H]1CCO[C@@H](OC[N+](=O)[O-])N1

17
C4H10N2O
C -0.288 0.984 -0.595
C -0.033 -1.384 -0.841
H -0.246 -2.178 -0.119
C 0.589 -0.175 -0.124
N 0.462 -0.352 1.320
H 1.639 -0.037 -0.412
H 0.782 -1.276 1.576
H 0.682 1.399 2.226
H -2.279 0.802 -1.515
H 0.613 -1.782 -1.621
H -2.124 0.090 0.111
H 2.073 0.836 1.584
C -1.611 0.279 -0.836
H -0.344 1.781 0.143
N 1.233 0.564 2.090
O -1.239 -0.945 -1.455
H 0.091 1.394 -1.531
SMILES: NN[C@@H]1CCOC1

38
C11H19N5O2S
H 1.671 -1.727 -0.359
H 0.323 -0.528 4.814
H 4.187 -0.695 1.897
C 0.344 -0.305 -2.299
C 1.744 -0.632 -0.249
C 0.737 -0.790 2.032
O 3.004 -0.316 0.312
C 0.593 -0.168 0.644
H 3.147 -2.046 1.420
H -1.585 -0.178 0.561
C -3.187 1.937 -2.917
H -0.111 2.115 -1.083
C -1.038 1.605 -1.344
H 2.299 -1.046 3.508
H -1.791 1.869 -0.604
H 0.609 -1.884 1.928
H 0.685 0.917 0.766
C -0.858 0.091 -1.440
N -0.262 -0.238 2.940
N -5.129 1.219 -2.528
O -3.924 2.300 -3.955
C 2.138 -0.520 2.564
H 2.506 -0.356 -2.224
N -3.855 1.274 -2.012
H -1.178 -0.303 2.521
C 3.187 -0.958 1.561
H -1.766 -0.311 -1.891
H 0.287 -1.380 -2.491
N -0.362 -0.924 4.186
H -0.812 -1.600 -0.117
N -5.232 1.785 -3.630
C -0.734 -0.510 -0.036
H -0.133 -1.909 4.071
S -1.524 2.386 -2.908
C 1.675 0.007 -1.620
H 1.818 1.084 -1.503
H 0.291 0.187 -3.271
H 2.235 0.551 2.754
SMILES: NN[C@@H]1CCO[C@@H]2CC[C@H](CSc3nnno3)C[C@@H]12

38
C11H19N5O2S
O 1.377 -0.153 -2.404
H 2.565 -1.520 1.083
O 0.660 -1.873 5.424
S 0.843 -2.848 3.001
H -0.546 2.441 -2.040
H -2.591 3.402 -0.648
N -2.306 1.507 -1.325
N -2.433 2.470 -0.278
C -0.072 -2.236 1.557
H 0.557 -0.208 1.767
H 1.781 -1.912 -0.445
H -2.896 1.753 -2.112
H 0.670 -0.320 -4.282
H -1.478 -0.253 0.372
H -1.316 -0.395 -2.835
H 2.521 0.887 0.519
H -0.626 -1.176 -0.859
N -0.752 -0.893 4.055
H 1.762 1.704 -1.618
H -1.112 -2.126 1.856
H 3.336 -0.013 -0.757
C 1.400 0.722 -1.280
N -0.104 -0.885 6.142
C 0.592 0.381 -3.453
H 1.018 1.341 -3.774
H -3.231 2.215 0.285
N -0.880 -0.367 5.320
H 0.056 1.634 0.105
C 1.857 -1.152 0.338
C 0.482 -0.949 0.964
H -1.409 1.044 -3.849
C 2.374 0.145 -0.271
C 0.186 -1.791 4.191
C -0.924 1.438 -1.781
C -0.855 0.574 -3.032
C -0.001 0.887 -0.692
H -0.002 -3.053 0.836
C -0.500 -0.419 -0.079
SMILES: NN[C@@H]1CCO[C@@H]2CC[C@H](CSc3nnno3)C[C@H]12